# Bond lengths and angles of COC(=O)[C@@H]1CCC(=O)[C@H](C)C1, computed (isolated molecules, atoms numbered as in the SMILES, hydrogens last)

bond: length (Å)
C1-O2: 1.432
O2-C3: 1.344
C3=O4: 1.205
C3-C5: 1.509
C5-C6: 1.522
C6-C7: 1.530
C7-C8: 1.512
C8=O9: 1.211
C8-C10: 1.519
C10-C11: 1.517
C10-C12: 1.534
C12-C5: 1.533
C1-H13: 1.087
C1-H14: 1.084
C1-H15: 1.087
C5-H16: 1.094
C6-H17: 1.089
C6-H18: 1.091
C7-H19: 1.087
C7-H20: 1.094
C10-H21: 1.097
C11-H22: 1.087
C11-H23: 1.090
C11-H24: 1.089
C12-H25: 1.095
C12-H26: 1.090

angle: value (degrees)
C1-O2-C3: 114.5
O2-C3-O4: 123.4
O2-C3-C5: 111.0
O4-C3-C5: 125.6
C3-C5-C6: 111.3
C3-C5-C12: 109.5
C6-C5-C12: 110.5
C5-C6-C7: 110.6
C6-C7-C8: 110.8
C7-C8-O9: 122.4
C7-C8-C10: 115.2
O9-C8-C10: 122.4
C8-C10-C11: 112.2
C8-C10-C12: 109.3